**Reaction energies (calculated, gas phase, 298.15 K, from a machine-learned potential, ±0.03 eV)**

reaction: heat of reaction (eV), Gibbs energy of reaction (eV), log10 K
Nc1nc(C(=O)OCCl)co1 + Cl (hydrogen chloride) → COC(=O)c1coc(N)n1 + ClCl (chlorine): 1.218, 1.184, -20.0
COC=O (methyl formate) + Cc1coc(N)n1 → COC(=O)c1coc(N)n1 + C (methane): -0.256, -0.166, 2.8
COC(=O)c1nc(N)oc1[N+](=O)[O-] + O (water) → COC(=O)c1coc(N)n1 + O[N+](=O)[O-] (nitric acid): 0.811, 0.757, -12.8
COC(=O)c1nc(N)oc1Cl + Cl (hydrogen chloride) → COC(=O)c1coc(N)n1 + ClCl (chlorine): 1.050, 1.024, -17.3
CO (methanol) + Nc1nc(C(=O)O)co1 → COC(=O)c1coc(N)n1 + O (water): -0.168, -0.130, 2.2
CC (ethane) + Cc1cc(CN)cc(N)n1 → CCc1cc(CN)cc(N)n1 + C (methane): -0.114, -0.066, 1.1
CC(Cl)c1cc(CN)cc(N)n1 + Cl (hydrogen chloride) → CCc1cc(CN)cc(N)n1 + ClCl (chlorine): 1.314, 1.273, -21.5
CCc1cc(CN)c([N+](=O)[O-])c(N)n1 + O (water) → CCc1cc(CN)cc(N)n1 + O[N+](=O)[O-] (nitric acid): 1.289, 1.194, -20.2
CCc1nc(N)cc(CN)c1Cl + Cl (hydrogen chloride) → CCc1cc(CN)cc(N)n1 + ClCl (chlorine): 1.264, 1.222, -20.7
CCc1cc(CN)c(Cl)c(N)n1 + Cl (hydrogen chloride) → CCc1cc(CN)cc(N)n1 + ClCl (chlorine): 1.319, 1.282, -21.7
CCc1cc(C(N)Cl)cc(N)n1 + Cl (hydrogen chloride) → CCc1cc(CN)cc(N)n1 + ClCl (chlorine): 1.459, 1.409, -23.8
CCc1nc(N)cc(CN)c1[N+](=O)[O-] + O (water) → CCc1cc(CN)cc(N)n1 + O[N+](=O)[O-] (nitric acid): 1.215, 1.116, -18.9
CSc1cc(C(=O)NCCN)ccc1Cl + Cl (hydrogen chloride) → CSc1cccc(C(=O)NCCN)c1 + ClCl (chlorine): 1.163, 1.141, -19.3
CSc1cccc(C)c1 + NCCNC=O → CSc1cccc(C(=O)NCCN)c1 + C (methane): -0.432, -0.276, 4.7
NCCNC(=O)c1cccc(SCCl)c1 + Cl (hydrogen chloride) → CSc1cccc(C(=O)NCCN)c1 + ClCl (chlorine): 1.124, 1.094, -18.5
CSc1ccc([N+](=O)[O-])c(C(=O)NCCN)c1 + O (water) → CSc1cccc(C(=O)NCCN)c1 + O[N+](=O)[O-] (nitric acid): 1.071, 0.996, -16.8
CCNC(=O)c1cccc(SC)c1 + CN (methylamine) → CSc1cccc(C(=O)NCCN)c1 + C (methane): -0.279, -0.180, 3.0
CSc1cc(Cl)cc(C(=O)NCCN)c1 + Cl (hydrogen chloride) → CSc1cccc(C(=O)NCCN)c1 + ClCl (chlorine): 1.243, 1.218, -20.6
CSc1cccc(C(=O)O)c1 + NCCN → CSc1cccc(C(=O)NCCN)c1 + O (water): -0.304, -0.240, 4.1
CSc1cccc(C(=O)NCCN)c1[N+](=O)[O-] + O (water) → CSc1cccc(C(=O)NCCN)c1 + O[N+](=O)[O-] (nitric acid): 0.965, 0.902, -15.2